# Bond strengths of CCC1CC(N(C)C)CCC1=O (computed, isolated molecules, 298.15 K, from a machine-learned potential, ±0.5 kcal/mol)

bond: radicals formed; bond dissociation enthalpy (kcal/mol)
- C-H: [CH2]CC1CC(N(C)C)CCC1=O + [H] (hydrogen atom); 100.9
- C-H: C[CH]C1CC(N(C)C)CCC1=O + [H] (hydrogen atom); 99.0
- C-H: CCC1CC(N(C)C)[CH]CC1=O + [H] (hydrogen atom); 98.3
- C-H: CCC1[CH]C(N(C)C)CCC1=O + [H] (hydrogen atom); 98.2
- C-H: CCC1C[C](N(C)C)CCC1=O + [H] (hydrogen atom); 92.7
- C-H: CCC1CC(N(C)C)C[CH]C1=O + [H] (hydrogen atom); 92.5
- C-H: [CH2]N(C)C1CCC(=O)C(CC)C1 + [H] (hydrogen atom); 92.3
- C-C: [CH3] (methyl radical) + [CH2]C1CC(N(C)C)CCC1=O; 89.5
- C-H: CC[C]1CC(N(C)C)CCC1=O + [H] (hydrogen atom); 88.6
- C-C: [CH2]C (ethyl radical) + CN(C)C1C[CH]C(=O)CC1; 81.1
- C-N: CCC1C[CH]CCC1=O + C[N]C; 78.2
- C-N: CCC1CC([N]C)CCC1=O + [CH3] (methyl radical); 77.4